Computed deprotonation enthalpies of CC(C)(C)c1nc(S(C)(=O)=O)co1 (gas phase, 298.15 K, from a machine-learned potential, ±2 kJ/mol)

| ion formed | atom | deprotonation enthalpy (kJ/mol) |
| --- | --- | --- |
| [CH2-]S(=O)(=O)c1coc(C(C)(C)C)n1 | C | 1519 |